**Reaction thermochemistry (calculated, gas phase, 298.15 K, from a machine-learned potential, ±0.7 kcal/mol)**

| reaction | type | ΔH (kcal/mol) | ΔG (kcal/mol) | log10 K |
| --- | --- | --- | --- | --- |
| C=C(C)CC(O)[Si](C)(C)C + C=CC=C (1,3-butadiene) = CC1(CC(O)[Si](C)(C)C)CC=CCC1 | Diels-Alder reaction with 1,3-butadiene | -35.1 | -19.3 | 14.1 |
| Brc1cccc(C=CC2CO2)c1 + O (water) = OCC(O)C=Cc1cccc(Br)c1 | opening of the epoxide with water | -21.6 | -10.9 | 8.0 |
| CC(C)(C)c1cc(-c2ccccc2)no1 + O[N+](=O)[O-] (nitric acid) = CC(C)(C)c1cc(-c2ccccc2[N+](=O)[O-])no1 + O (water) | nitration of the aromatic ring with nitric acid | -25.5 | -23.8 | 17.5 |
| NC(Oc1ccccc1)C(=O)NCC1CCC1 + [H][H] (hydrogen) = CCCCCNC(=O)C(N)Oc1ccccc1 | opening of the four-membered ring with hydrogen | -31.7 | -24.7 | 18.1 |
| CN(C=CC(=O)O)CC1CO1 = C=CN(C)CC1CO1 + O=C=O (carbon dioxide) | loss of carbon dioxide | 1.0 | -9.9 | 7.2 |
| O=C(O)C1CNC(B(O)OC(F)F)O1 + CO (methanol) = COC(=O)C1CNC(B(O)OC(F)F)O1 + O (water) | esterification with methanol | 2.6 | 3.6 | -2.7 |
| CCCC(CN)C(=O)NCC(C)(C)C + O (water) = CC(C)(C)CN + CCCC(CN)C(=O)O | hydrolysis of the C(=O)-N bond | 8.7 | 6.2 | -4.6 |
| CCC1CCC(C=O)CC1 + NO (hydroxylamine) = CCC1CCC(C=NO)CC1 + O (water) | oxime formation | -13.1 | -11.7 | 8.6 |
| CC(=O)OCC(=O)NO + C (methane) = CCOC(C)=O (ethyl acetate) + O=CNO | exchange of groups with methane | 6.6 | 3.9 | -2.9 |
| C=CC1=NOCC1 + Cl (hydrogen chloride) = ClCCC1=NOCC1 | addition of hydrogen chloride to the C=C bond | -11.4 | -1.4 | 1.1 |
| CN(C)CCCCCC1CC1 + ClCl (chlorine) = CN(C)CCCCC(Cl)C1CC1 + Cl (hydrogen chloride) | chlorination of a saturated carbon | -32.6 | -31.3 | 23.0 |